# Calculated geometry (isolated molecules, Å, at the energy minimum)

## CO[C@H]1CC[C@@]1(NO)C(=O)O, C6H11NO4

22
C6H11NO4
C 1.285 -0.913 1.058
O 1.182 2.019 -0.530
H 0.825 1.435 -1.231
H 0.839 -1.729 1.620
H -2.358 -0.990 1.741
H -1.795 1.224 -1.127
C 0.823 1.538 0.660
O -0.158 0.143 -1.825
C 0.019 -0.598 -0.636
C 0.194 0.146 0.709
O -1.422 -1.005 1.952
H -0.781 -1.334 -0.525
C -1.499 0.601 -1.972
H 2.168 -0.542 1.569
H 2.165 -0.631 -0.931
H -2.177 -0.251 -2.045
H -0.694 0.761 2.390
H 1.506 -2.271 -0.748
N -0.991 0.300 1.535
H -1.539 1.179 -2.890
C 1.397 -1.234 -0.449
O 1.009 2.153 1.676

Rotational constants (GHz): 1.215, 1.104, 0.902

## O=C(O)C/C=C/C=C/C=C\Br, C8H9BrO2

20
C8H9BrO2
H 5.318 0.783 -1.244
O 3.505 1.800 -0.326
C -4.083 -0.975 2.164
H -4.948 -0.588 2.678
C -1.101 0.227 0.333
C 2.209 0.224 -1.622
C -1.984 -0.633 0.876
C 0.093 -0.193 -0.369
Br -4.003 -2.856 2.180
C -3.166 -0.196 1.580
H 2.153 0.490 -2.682
H 0.259 -1.262 -0.459
H -1.813 -1.700 0.791
C 0.982 0.661 -0.894
C 3.460 0.876 -1.093
H -3.336 0.873 1.648
H -1.273 1.295 0.422
H 2.335 -0.858 -1.583
H 0.829 1.728 -0.790
O 4.565 0.303 -1.613

Rotational constants (GHz): 2.739, 0.161, 0.156